Computed geometry (isolated molecules, Å, at the energy minimum):

C=C[C@@H]1CCC[C@@H]2[C@H]3CNCC[C@@]123, C12H19N

32
C=C[C@@H]1CCC[C@@H]2[C@H]3CNCC[C@@]123
H 0.04 -1.31 1.40
H 3.79 -0.76 0.06
H 1.58 -2.04 -0.04
H -2.91 0.53 -0.03
C -1.02 1.42 -0.53
C -2.32 1.41 0.26
H 2.99 0.56 -0.78
H -0.60 -0.73 -3.66
C 2.82 -0.28 -0.09
C -0.95 -1.44 -2.93
H -1.70 -2.15 -3.25
C -0.03 0.36 -0.05
H -2.27 -0.71 1.89
C -0.47 -1.44 -1.69
H -1.25 1.23 -1.58
H -0.85 -2.17 -0.97
C 1.83 -1.24 -0.74
H 2.37 -0.53 1.99
H 0.63 1.69 1.56
H -2.90 2.30 0.04
H -2.83 1.61 2.22
N -2.01 1.39 1.69
H -1.30 0.08 3.14
C 0.56 -0.49 -1.16
H 0.84 0.18 -1.98
C -0.27 -0.27 1.30
H -0.56 2.41 -0.46
H 2.91 1.08 1.57
H 2.26 -1.71 -1.62
C 0.84 0.72 1.14
C -1.52 0.07 2.07
C 2.29 0.25 1.23

Rotational constants (GHz): 1.040, 0.782, 0.532

C=C[C@@H]1CCC[C@H]2[C@@H]3CNCC[C@@]123, C12H19N

32
C=C[C@@H]1CCC[C@H]2[C@@H]3CNCC[C@@]123
H -1.18 2.45 -0.60
C -0.24 -1.34 0.29
C 1.25 0.25 -1.75
H 1.79 0.82 1.62
C -1.55 -0.72 -0.09
H -3.62 0.96 -0.17
H 0.98 1.76 -0.34
C 1.89 -1.30 1.24
C -1.87 1.96 0.09
C -2.30 -0.14 -1.25
C 0.96 0.66 -0.34
H 2.41 -0.71 -3.22
H 2.99 0.38 0.43
H 3.00 -0.91 -1.48
H -0.27 1.95 1.58
N -2.80 1.16 -0.72
C 1.97 0.18 0.75
H -2.46 2.75 0.55
H -1.66 0.02 -2.12
H 2.51 -1.38 2.13
H -2.22 -0.71 0.77
H 0.33 -1.60 -0.59
H -1.59 0.84 1.98
C 2.27 -0.50 -2.17
H 0.03 -1.44 2.42
H 2.35 -1.94 0.49
H -3.18 -0.71 -1.57
C -0.35 0.17 0.29
H 0.51 -2.94 1.61
C 0.46 -1.86 1.51
C -0.98 1.23 1.16
H 0.56 0.64 -2.49

Rotational constants (GHz): 1.237, 0.687, 0.605

CSCC(=O)SCCC#N, C6H9NOS2

19
CSCC(=O)SCCC#N
C 0.69 2.91 -2.13
H -0.28 -1.70 2.53
H -0.07 2.44 0.44
C -0.42 -0.17 1.06
N 1.26 3.84 -2.52
H -0.75 1.42 -2.36
H 0.65 0.95 -1.41
C -0.86 -1.49 1.64
C -0.78 2.14 -0.32
H 1.59 -1.95 0.09
C 1.15 -2.90 0.39
H -1.92 -1.48 1.89
H -1.49 2.94 -0.50
C -0.05 1.76 -1.61
H 1.41 -3.67 -0.33
H 1.53 -3.19 1.37
S -0.64 -2.80 0.41
O 0.73 0.20 1.06
S -1.74 0.76 0.33

Rotational constants (GHz): 1.766, 0.464, 0.413

C#CC[C@@H](O)CC(=O)CCC(C)=O, C10H14O3

27
C#CC[C@@H](O)CC(=O)CCC(C)=O
H -1.80 -3.77 -1.80
C -1.29 -0.62 0.92
C 0.66 0.94 0.31
C 2.33 2.74 -0.26
O -0.80 -0.01 -1.33
H 3.15 2.08 0.04
H -2.40 -4.48 -0.30
C -0.50 0.09 -0.15
H 0.94 0.63 -2.20
C 1.95 3.60 0.85
H 1.45 0.25 0.61
H 1.32 4.92 2.58
C 1.18 1.88 -0.76
H 0.36 2.55 -1.07
H 2.70 3.34 -1.09
H -0.63 -0.86 1.75
C 1.61 4.30 1.77
H -2.62 -1.61 -0.46
H -2.03 0.10 1.30
O 0.21 -2.75 0.15
C -1.51 -4.09 -0.79
O 1.68 1.17 -1.88
C -1.98 -1.85 0.38
C -0.97 -2.89 -0.06
H -2.62 -2.31 1.14
H 0.36 1.50 1.20
H -0.74 -4.85 -0.87

Rotational constants (GHz): 1.754, 0.342, 0.317

C=CO[C@@H]([SiH3])/C=C/c1ccc(OC)cc1, C12H16O2Si

31
C=CO[C@@H]([SiH3])/C=C/c1ccc(OC)cc1
O -0.22 4.55 1.54
H 1.65 3.73 -0.27
Si -1.86 -3.19 -2.27
H 1.74 1.47 -1.19
C -0.95 1.09 0.83
H -1.69 -2.16 -3.31
H 2.38 -4.09 1.46
H -3.14 -2.99 -1.57
H -1.81 -4.53 -2.88
C -1.01 2.36 1.35
H 1.73 5.27 1.44
H -1.27 -1.65 0.48
H 0.90 -0.71 -1.47
C -0.07 3.33 0.97
C 0.48 -4.38 0.68
H 0.66 5.76 0.10
H 0.26 -5.25 1.29
H 0.42 6.44 1.72
C 1.64 -3.73 0.77
H -1.69 0.37 1.13
H -1.77 2.64 2.06
O -0.58 -4.11 -0.13
C 0.71 5.55 1.17
C -0.44 -3.01 -1.02
C -0.54 -1.69 -0.32
C 0.92 3.01 0.05
H 1.87 -2.85 0.19
C 0.16 -0.61 -0.67
H 0.51 -3.08 -1.56
C 0.96 1.72 -0.47
C 0.05 0.74 -0.10

Rotational constants (GHz): 1.220, 0.191, 0.180

C=CO[C@@H]([SiH3])/C=C\c1ccc(OC)cc1, C12H16O2Si

31
C=CO[C@@H]([SiH3])/C=C\c1ccc(OC)cc1
H 5.25 -1.16 2.68
H 3.63 -1.83 2.37
C 2.50 1.70 0.93
O -3.34 -0.39 -0.41
C 4.42 -1.19 1.98
C -0.43 1.44 -1.41
H -5.50 0.06 1.02
H 2.59 -1.65 0.34
H -2.54 0.93 0.97
H -2.35 1.23 -2.20
H -2.53 -3.16 -1.48
C 1.17 -0.28 -0.50
O 3.98 0.15 1.84
C 2.92 0.37 1.03
C -3.45 0.42 0.68
H -0.74 -2.15 -2.73
C 2.26 -0.62 0.30
C -4.60 0.57 1.34
H -0.34 2.40 -1.91
Si -2.09 -1.93 -2.16
H -4.63 1.22 2.19
H 3.03 2.46 1.48
H 0.71 -1.05 -1.09
C -2.00 -0.50 -0.93
H -1.32 -0.76 -0.11
C 1.42 2.02 0.12
C -1.59 0.78 -1.57
H -3.02 -1.58 -3.24
H 4.77 -1.59 1.02
H 1.11 3.05 0.05
C 0.72 1.04 -0.60

Rotational constants (GHz): 0.848, 0.243, 0.228